# Conformers, computed (isolated molecules, atoms numbered as in the SMILES, hydrogens last, from a machine-learned potential, ±0.1 kcal/mol)

## CCO[C@H]1CC[C@]2(Oc3cnns3)CCSC[C@H]2[C@H]1[Si](C)(C)C

| conformer | shape | ΔE (kcal/mol) |
| --- | --- | --- |
| 1 | C1-C2-O3-C4 72°; C2-O3-C4-C5 117°; C6-C7-O8-C9 -68°; C7-O8-C9-C10 13°; C18-C19-Si20-C21 98°; O3 on C4 equatorial; O8 on C7 axial; C14 on C7 equatorial; C17 on C18 equatorial; Si20 on C19 axial; C6 on C7 equatorial; O8 on C7 axial; C19 on C18 equatorial | 0.00 |
| 2 | C1-C2-O3-C4 168°; C2-O3-C4-C5 67°; C6-C7-O8-C9 -71°; C7-O8-C9-C10 -165°; C18-C19-Si20-C21 -28° | 2.24 |
| 3 | C1-C2-O3-C4 63°; C2-O3-C4-C5 60°; C6-C7-O8-C9 -51°; C7-O8-C9-C10 -12°; C18-C19-Si20-C21 -66° | 3.33 |
| 4 | C1-C2-O3-C4 172°; C2-O3-C4-C5 72°; C6-C7-O8-C9 -55°; C7-O8-C9-C10 172°; C18-C19-Si20-C21 59° | 4.29 |
| 5 | C1-C2-O3-C4 169°; C2-O3-C4-C5 73°; C6-C7-O8-C9 -52°; C7-O8-C9-C10 -17°; C18-C19-Si20-C21 61° | 4.43 |

## ClCc1ncccc1-c1ccco1

| conformer | shape | ΔE (kcal/mol) |
| --- | --- | --- |
| 1 | Cl1-C2-C3-N4 -93°; C7-C8-C9-C10 152° | 0.00 |
| 2 | Cl1-C2-C3-N4 -38°; C7-C8-C9-C10 -146° | 3.66 |

## C[S@](=O)[C@H](CN)C[SiH3]

| conformer | shape | ΔE (kcal/mol) |
| --- | --- | --- |
| 1 | C1-S2-C4-C5 -179°; S2-C4-C5-N6 -78°; C4-C5-N6-H15 60°; S2-C4-C7-Si8 175°; hydrogen bond N6-H···O3 2.23 Å | 0.00 |
| 2 | C1-S2-C4-C5 -175°; S2-C4-C5-N6 -73°; C4-C5-N6-H15 48°; S2-C4-C7-Si8 174° | 0.40 |
| 3 | C1-S2-C4-C5 -162°; S2-C4-C5-N6 68°; C4-C5-N6-H15 170°; S2-C4-C7-Si8 -164° | 0.90 |
| 4 | C1-S2-C4-C5 64°; S2-C4-C5-N6 68°; C4-C5-N6-H15 -49°; S2-C4-C7-Si8 -151°; hydrogen bond N6-H···O3 2.16 Å | 1.34 |
| 5 | C1-S2-C4-C5 -80°; S2-C4-C5-N6 -70°; C4-C5-N6-H15 -66°; S2-C4-C7-Si8 -176° | 1.35 |